# Geometry and vibrations (computed, isolated molecules, Å, at the energy minimum)

## C[Si](C)(C)O/C=C\CN, C6H15NOSi

24
C[Si](C)(C)O/C=C\CN C6H15NOSi
H -0.466 0.142 -3.089
O -0.059 0.245 -0.004
C -0.091 -0.798 -2.684
H -1.449 2.497 3.855
H 2.068 -1.986 0.465
H 0.520 -1.276 -3.451
C -1.206 -0.286 0.501
H -2.848 -0.166 1.753
Si 0.896 -0.511 -1.134
H -0.948 -1.447 -2.496
C -1.651 1.681 1.987
H 2.134 -2.647 -1.170
H -0.881 0.980 3.742
C -1.960 0.342 1.403
C 2.297 0.666 -1.420
H -2.440 2.385 1.717
H -0.718 2.052 1.557
N -1.636 1.588 3.452
H 0.662 -2.801 -0.217
H 2.839 0.854 -0.494
H 3.003 0.266 -2.149
H 1.930 1.622 -1.795
C 1.494 -2.135 -0.450
H -1.489 -1.265 0.126

Frequencies (harmonic, cm-1): 8, 41, 62, 88, 132, 153, 158, 172, 191, 194, 238, 248, 279, 314, 325, 512, 585, 650, 673, 695, 704, 766, 766, 776, 812, 861, 868, 873, 894, 928, 941, 1057, 1096, 1161, 1182, 1271, 1293, 1294, 1299, 1327, 1399, 1454, 1458, 1458, 1460, 1467, 1471, 1477, 1518, 1654, 1719, 3025, 3029, 3030, 3034, 3063, 3109, 3111, 3116, 3117, 3118, 3123, 3137, 3196, 3496, 3585
Zero-point energy: 128.3 kcal/mol
Entropy at 298.15 K (vibrations below 60 cm^-1 counted as 60): 483.4 J/(mol K)
Rotational constants (GHz): 2.423, 0.604, 0.585

## C[Si](C)(C)O/C=C/CO, C6H14O2Si

23
C[Si](C)(C)O/C=C/CO C6H14O2Si
C 1.897 -0.622 -0.663
H -3.635 -0.454 -1.236
H -0.780 0.716 -1.296
C -2.851 0.098 -1.763
H 1.396 -0.280 -1.568
H 0.407 2.174 1.796
H 1.429 -0.315 3.301
H 2.962 -0.256 2.430
C -1.512 -0.610 0.178
O -0.457 -0.703 1.014
H 1.928 -1.712 -0.687
H 1.987 -1.726 2.401
Si 1.058 -0.022 0.885
H -3.217 1.107 -1.941
H 0.431 2.237 0.035
H -2.202 -1.296 -2.944
H 2.926 -0.259 -0.695
H -2.352 -1.209 0.515
C 1.941 -0.637 2.394
O -2.633 -0.447 -3.062
C -1.607 0.115 -0.940
H 1.943 2.267 0.937
C 0.941 1.834 0.909

Frequencies (harmonic, cm-1): 38, 48, 94, 105, 136, 139, 157, 175, 191, 218, 234, 253, 300, 312, 350, 465, 597, 612, 678, 696, 704, 730, 770, 780, 835, 870, 872, 884, 940, 975, 1044, 1139, 1200, 1252, 1292, 1295, 1296, 1303, 1353, 1389, 1428, 1454, 1459, 1460, 1467, 1468, 1478, 1516, 1699, 3017, 3032, 3033, 3034, 3096, 3111, 3112, 3118, 3123, 3124, 3126, 3159, 3184, 3838
Zero-point energy: 120.5 kcal/mol
Entropy at 298.15 K (vibrations below 60 cm^-1 counted as 60): 476.5 J/(mol K)
Rotational constants (GHz): 2.570, 0.622, 0.609

## C[Si](C)(C)O/C=C\Cl, C5H11ClOSi

19
C[Si](C)(C)O/C=C\Cl C5H11ClOSi
C 1.905 -0.336 2.642
C 0.814 -0.066 -1.838
H -2.247 -1.129 0.510
C 1.242 -0.520 1.501
H -2.113 -1.414 -1.227
Cl 1.782 1.112 3.560
H 2.556 -1.093 3.043
H 0.306 -0.173 -2.798
C -1.353 1.782 -0.677
H -0.676 2.634 -0.729
H 1.403 -0.970 -1.677
C -1.541 -1.265 -0.310
H -0.982 -2.183 -0.121
H 1.368 -1.461 0.975
H -2.035 1.943 0.158
H -1.941 1.761 -1.596
H 1.504 0.775 -1.914
O 0.420 0.400 0.966
Si -0.412 0.204 -0.466

Frequencies (harmonic, cm-1): 8, 58, 80, 135, 148, 155, 161, 192, 194, 233, 276, 313, 459, 567, 648, 675, 696, 705, 723, 744, 767, 782, 854, 870, 876, 889, 929, 1138, 1279, 1295, 1296, 1301, 1383, 1454, 1458, 1459, 1467, 1469, 1477, 1697, 3029, 3029, 3035, 3108, 3111, 3117, 3118, 3119, 3126, 3143, 3249
Zero-point energy: 93.6 kcal/mol
Entropy at 298.15 K (vibrations below 60 cm^-1 counted as 60): 453.4 J/(mol K)
Rotational constants (GHz): 2.527, 0.658, 0.624

## C[Si](C)(C)O/C=C/N, C5H13NOSi

21
C[Si](C)(C)O/C=C/N C5H13NOSi
N -0.020 -3.718 -1.025
C -0.016 -1.662 0.268
H -1.997 2.183 0.756
H -0.964 -3.852 -0.695
O 0.652 -0.556 0.734
H -2.303 0.516 0.285
C 0.315 1.316 -1.421
H 0.008 -3.859 -2.023
H -1.808 0.889 1.939
Si 0.129 0.981 0.399
C 0.521 -2.477 -0.640
H -0.235 0.578 -2.006
C 1.221 2.086 1.410
H 1.487 -2.239 -1.064
H 2.267 1.951 1.137
H 1.362 1.271 -1.723
H -0.976 -1.867 0.732
H 1.120 1.865 2.473
H -0.069 2.303 -1.683
C -1.659 1.155 0.892
H 0.964 3.135 1.257

Frequencies (harmonic, cm-1): 13, 42, 109, 133, 151, 162, 179, 188, 214, 236, 260, 278, 345, 363, 523, 627, 672, 694, 703, 750, 763, 776, 786, 812, 866, 870, 902, 929, 1068, 1197, 1238, 1288, 1290, 1296, 1320, 1369, 1454, 1460, 1460, 1467, 1469, 1478, 1653, 1736, 3028, 3029, 3033, 3109, 3112, 3114, 3116, 3117, 3122, 3135, 3193, 3534, 3631
Zero-point energy: 109.9 kcal/mol
Entropy at 298.15 K (vibrations below 60 cm^-1 counted as 60): 453.0 J/(mol K)
Rotational constants (GHz): 2.955, 0.839, 0.830